Bond dissociation enthalpy by substituent (computed, gas phase, 298.15 K, machine-learned potential, ±0.4 kcal/mol):

substituent: molecule | product | bond dissociation enthalpy (kcal/mol)
bromo: CC(CO)CCBr | [CH2]C(C)CO + [CH2]Br | 90.1
aminomethyl: CC(CO)CCCN | [CH2]C(C)CO + [CH2]CN | 88.8
amino: CC(CO)CCN | [CH2]C(C)CO + [CH2]N | 84.2
cyano: CC(CO)CCC#N | [CH2]C(C)CO + [CH2]C#N | 83.8
methoxycarbonyl: COC(=O)CCC(C)CO | [CH2]C(=O)OC + [CH2]C(C)CO | 88.4
benzyl: CC(CO)CCCc1ccccc1 | [CH2]C(C)CO + [CH2]Cc1ccccc1 | 89.3
phenyl: CC(CO)CCc1ccccc1 | [CH2]C(C)CO + [CH2]c1ccccc1 | 77.1
acetoxy: CC(=O)OCCC(C)CO | [CH2]OC(C)=O + [CH2]C(C)CO | 90.3
isopropyl: CC(C)CCC(C)CO | [CH2]C(C)C + [CH2]C(C)CO | 88.1
hydroxymethyl: CC(CO)CCCO | [CH2]C(C)CO + [CH2]CO | 89.1
nitro: CC(CO)CC[N+](=O)[O-] | [CH2]C(C)CO + [CH2][N+](=O)[O-] | 91.5
chloro: CC(CO)CCCl | [CH2]C(C)CO + [CH2]Cl | 88.5
dimethylamino: CC(CO)CCN(C)C | [CH2]C(C)CO + [CH2]N(C)C | 84.2
methylthio: CSCCC(C)CO | [CH2]SC + [CH2]C(C)CO | 82.5
carbamoyl: CC(CO)CCC(N)=O | [CH2]C(C)CO + [CH2]C(N)=O | 88.9
tert-butyl: CC(CO)CCC(C)(C)C | [CH2]C(C)CO + [CH2]C(C)(C)C | 88.2
hydroxy: CC(CO)CCO | [CH2]C(C)CO + [CH2]O | 87.6
cyclopropyl: CC(CO)CCC1CC1 | [CH2]C(C)CO + [CH2]C1CC1 | 85.6
carboxy: CC(CO)CCC(=O)O | [CH2]C(C)CO + [CH2]C(=O)O | 87.5
methylsulfonyl: CC(CO)CCS(C)(=O)=O | [CH2]C(C)CO + [CH2]S(C)(=O)=O | 94.3
acetamido: CC(=O)NCCC(C)CO | [CH2]NC(C)=O + [CH2]C(C)CO | 83.8
acetyl: CC(=O)CCC(C)CO | [CH2]C(C)=O + [CH2]C(C)CO | 86.3
mercapto: CC(CO)CCS | [CH2]C(C)CO + [CH2]S | 82.8
H: CCC(C)CO | [CH3] + [CH2]C(C)CO | 88.8
fluoro: CC(CO)CCF | [CH2]C(C)CO + [CH2]F | 92.1
formyl: CC(CO)CCC=O | [CH2]C(C)CO + [CH2]C=O | 82.5
vinyl: C=CCCC(C)CO | [CH2]C=C + [CH2]C(C)CO | 74.3
ethyl: CCCCC(C)CO | [CH2]CC + [CH2]C(C)CO | 88.3
methyl: CCCC(C)CO | [CH2]C + [CH2]C(C)CO | 87.9
trifluoromethyl: CC(CO)CCC(F)(F)F | [CH2]C(C)CO + [CH2]C(F)(F)F | 92.7
ethynyl: C#CCCC(C)CO | C#C[CH2] + [CH2]C(C)CO | 79.0
methoxy: COCCC(C)CO | [CH2]OC + [CH2]C(C)CO | 88.3